Bond dissociation enthalpy by substituent, calculated (gas phase, 298.15 K, ±0.5 kcal/mol)

substituent,molecule,product,bond dissociation enthalpy (kcal/mol)
ethynyl,C#Cc1cccc(NC(=O)CC#N)c1,C#Cc1cccc([N]C(=O)CC#N)c1 + [H],98.6
formyl,N#CCC(=O)Nc1cccc(C=O)c1,N#CCC(=O)[N]c1cccc(C=O)c1 + [H],99.0
acetoxy,CC(=O)Oc1cccc(NC(=O)CC#N)c1,CC(=O)Oc1cccc([N]C(=O)CC#N)c1 + [H],98.7
carbamoyl,N#CCC(=O)Nc1cccc(C(N)=O)c1,N#CCC(=O)[N]c1cccc(C(N)=O)c1 + [H],100.0
cyclopropyl,N#CCC(=O)Nc1cccc(C2CC2)c1,N#CCC(=O)[N]c1cccc(C2CC2)c1 + [H],101.2
acetyl,CC(=O)c1cccc(NC(=O)CC#N)c1,CC(=O)c1cccc([N]C(=O)CC#N)c1 + [H],98.2
hydroxymethyl,N#CCC(=O)Nc1cccc(CO)c1,N#CCC(=O)[N]c1cccc(CO)c1 + [H],98.2
methylthio,CSc1cccc(NC(=O)CC#N)c1,CSc1cccc([N]C(=O)CC#N)c1 + [H],97.5

substituent,molecule,product,bond dissociation enthalpy (kcal/mol)
mercapto,CS(=O)(=O)c1ccccc1S,CS(=O)(=O)c1ccc[c]c1S + [H],113.6
formyl,CS(=O)(=O)c1ccccc1C=O,CS(=O)(=O)c1ccc[c]c1C=O + [H],114.6
bromo,CS(=O)(=O)c1ccccc1Br,CS(=O)(=O)c1ccc[c]c1Br + [H],114.1
carboxy,CS(=O)(=O)c1ccccc1C(=O)O,CS(=O)(=O)c1ccc[c]c1C(=O)O + [H],114.0
isopropyl,CC(C)c1ccccc1S(C)(=O)=O,CC(C)c1[c]cccc1S(C)(=O)=O + [H],111.7
methoxy,COc1ccccc1S(C)(=O)=O,COc1[c]cccc1S(C)(=O)=O + [H],112.7
trifluoromethyl,CS(=O)(=O)c1ccccc1C(F)(F)F,CS(=O)(=O)c1ccc[c]c1C(F)(F)F + [H],113.8
fluoro,CS(=O)(=O)c1ccccc1F,CS(=O)(=O)c1ccc[c]c1F + [H],115.6

substituent,molecule,product,bond dissociation enthalpy (kcal/mol)
methylthio,COCC(=N)SC,[CH2]OC + CS[C]=N,83.8
silyl,COCC(=N)[SiH3],[CH2]OC + N=[C][SiH3],78.1
isopropenyl,C=C(C)C(=N)COC,C=C(C)[C]=N + [CH2]OC,85.1
H,COCC=N,[CH2]OC + [CH]=N,85.3
dimethylphosphino,COCC(=N)P(C)C,[CH2]OC + CP(C)[C]=N,79.7
4-fluorophenyl,COCC(=N)c1ccc(F)cc1,[CH2]OC + N=[C]c1ccc(F)cc1,84.6
dimethylamino,COCC(=N)N(C)C,[CH2]OC + CN(C)[C]=N,84.0
4-methoxyphenyl,COCC(=N)c1ccc(OC)cc1,[CH2]OC + COc1ccc([C]=N)cc1,84.8